# Isomers, computed (isolated molecules, 298.15 K)

## C10H17N (±0.2 kcal/mol)

isomer	ΔH relative to the lowest isomer listed (kcal/mol)
CC#C[C@H]1CC[C@@H](N(C)C)C1	0.0
CC#C[C@H]1CC[C@H](N(C)C)C1	0.8

## C10H10F2N2O2 (±0.7 kcal/mol)

isomer	ΔH relative to the lowest isomer listed (kcal/mol)
CC[C@](C#N)(NO)c1ccc(F)c(O)c1F	0.0
O/N=C\COC(F)(F)c1ccnc2c1CC2	12.8

## C4H8ClNO2S (±0.19 kcal/mol)

isomer	ΔH relative to the lowest isomer listed (kcal/mol)
CS(=O)(=O)C/C=N/CCl	0.0
CS(=O)(=O)C/C=N\CCl	3.6

## C7H8F3N3O3S (±0.7 kcal/mol)

isomer	ΔH relative to the lowest isomer listed (kcal/mol)
O=C(O)[C@](O)(CCNc1ncns1)C(F)(F)F	0.0
NCc1cc(S(N)(=O)=O)cc(OC(F)(F)F)n1	19.5

## C7H12NOP (±0.2 kcal/mol)

isomer	ΔH relative to the lowest isomer listed (kcal/mol)
C#CC/C(CP(C)C)=N/O	0.0
C#CC/C(CP(C)C)=N\O	0.8

## C15H19NO3 (±0.3 kcal/mol)

isomer	ΔH relative to the lowest isomer listed (kcal/mol)
O=C(C[C@H]1C[C@H]2OCCCC[C@@H]12)c1cccc(O)n1	0.0
O=C(C[C@H]1C[C@@H]2OCCCC[C@H]12)c1cccc(O)n1	0.7
O=C(C[C@H]1C[C@H]2OCCCC[C@H]12)c1cccc(O)n1	2.2
O=C(C[C@H]1C[C@@H]2OCCCC[C@@H]12)c1cccc(O)n1	3.7